# Proton affinities (computed, gas phase, 298.15 K, machine-learned potential, ±0.6 kcal/mol)

## C=CCC(=O)C=CCc1ccccc1

| ion formed | atom | proton affinity (kcal/mol) |
| --- | --- | --- |
| C=CCC(=[OH+])C=CCc1ccccc1 | O | 211.8 |

## CS(=O)C1=CC2CCC1C2

| ion formed | atom | proton affinity (kcal/mol) |
| --- | --- | --- |
| CS(=[OH+])C1=CC2CCC1C2 | O | 217.3 |

## O=Cc1ccc2cc(C3CC3)oc2c1

| ion formed | atom | proton affinity (kcal/mol) |
| --- | --- | --- |
| [OH+]=Cc1ccc2cc(C3CC3)oc2c1 | O | 212.2 |

## CC(C)c1ccc2c(N(C)C)c(Cl)ccc2c1

| ion formed | atom | proton affinity (kcal/mol) |
| --- | --- | --- |
| CC(C)c1ccc2c([NH+](C)C)c(Cl)ccc2c1 | N | 229.0 |